**Conformers (computed, isolated molecules, atoms numbered as in the SMILES, hydrogens last, ±0.4 kJ/mol)**

C=CC[C@H]1C(=O)OC[C@H]1c1ccc(Cl)cc1:

conformer: shape, ΔE (kJ/mol)
1: C1-C2-C3-C4 120°; C2-C3-C4-C5 168°; C8-C9-C10-C11 46°, 0.00
2: C1-C2-C3-C4 -6°; C2-C3-C4-C5 169°; C8-C9-C10-C11 -143°, 1.65
3: C1-C2-C3-C4 -114°; C2-C3-C4-C5 173°; C8-C9-C10-C11 -133°, 3.04
4: C1-C2-C3-C4 119°; C2-C3-C4-C5 72°; C8-C9-C10-C11 -143°, 4.67
5: C1-C2-C3-C4 -132°; C2-C3-C4-C5 -51°; C8-C9-C10-C11 36°, 7.80

C=CC[C@H]1C(=O)OC[C@@H]1c1ccc(Cl)cc1:

1: C1-C2-C3-C4 -116°; C2-C3-C4-C5 -61°; C8-C9-C10-C11 -58°, 0.00
2: C1-C2-C3-C4 121°; C2-C3-C4-C5 178°; C8-C9-C10-C11 116°, 3.40
3: C1-C2-C3-C4 118°; C2-C3-C4-C5 73°; C8-C9-C10-C11 120°, 5.15
4: C1-C2-C3-C4 97°; C2-C3-C4-C5 -69°; C8-C9-C10-C11 122°, 5.34

C=CC[C@H]1COC(=O)[C@@H]1C(C)(C)C:

1: C1-C2-C3-C4 117°; C2-C3-C4-C5 178°; C7-C9-C10-C11 -61°, 0.00
2: C1-C2-C3-C4 -116°; C2-C3-C4-C5 68°; C7-C9-C10-C11 178°, 0.67
3: C1-C2-C3-C4 -116°; C2-C3-C4-C5 -59°; C7-C9-C10-C11 -62°, 2.93
4: C1-C2-C3-C4 117°; C2-C3-C4-C5 -56°; C7-C9-C10-C11 60°, 3.55
5: C1-C2-C3-C4 -114°; C2-C3-C4-C5 176°; C7-C9-C10-C11 59°, 3.59